Isomers, computed (gas phase, 298.15 K, ±0.3 kcal/mol)

C15H30N6O

isomer,ΔH relative to the lowest isomer listed (kcal/mol)
C=C[C@@]1(NC(=O)N[C@@H]2CCCN2)[C@@H](N(C)C)CCC[C@H]1NN,0.0
C=C[C@@]1(NC(=O)N[C@H]2CCCN2)[C@H](NN)CCC[C@H]1N(C)C,1.7
C=C[C@@]1(NC(=O)N[C@@H]2CCCN2)[C@@H](NN)CCC[C@H]1N(C)C,3.2
C=C[C@@]1(NC(=O)N[C@@H]2CCCN2)[C@H](NN)CCC[C@H]1N(C)C,4.7

C12H15ClO3S

isomer,ΔH relative to the lowest isomer listed (kcal/mol)
C[C@@H](C[S@](C)=O)OC(=O)Cc1ccc(Cl)cc1,0.0
C[C@@H](C[S@@](C)=O)OC(=O)Cc1ccc(Cl)cc1,0.7

C12H15NS

isomer,ΔH relative to the lowest isomer listed (kcal/mol)
c1cnc2c(c1)[C@@H]1CCCC[C@@H]1SC2,0.0
c1cnc2c(c1)[C@@H]1CCCC[C@H]1SC2,0.7

C13H25N3

isomer,ΔH relative to the lowest isomer listed (kcal/mol)
C[C@@]12CNN[C@@H]1C[C@H](CCCC1CCC1)N2,0.0
C[C@@]12CNN[C@@H]1C[C@@H](CCCC1CCC1)N2,0.0
C[C@@]12CNN[C@H]1C[C@H](CCCC1CCC1)N2,16.8
C[C@@]12CNN[C@H]1C[C@@H](CCCC1CCC1)N2,19.1

C14H22N4O3S3

isomer,ΔH relative to the lowest isomer listed (kcal/mol)
C=C(SC)[C@@]12C[C@@H]([C@@H](Cc3c[nH]cn3)S(N)(=O)=O)CO[C@@H]1NCS2,0.0
C=C(SC)[C@@]12C[C@H]([C@@H](Cc3c[nH]cn3)S(N)(=O)=O)CO[C@H]1NCS2,5.4
C=C(SC)[C@@]12C[C@@H]([C@H](Cc3c[nH]cn3)S(N)(=O)=O)CO[C@H]1NCS2,11.7
C=C(SC)[C@@]12C[C@@H]([C@@H](Cc3c[nH]cn3)S(N)(=O)=O)CO[C@H]1NCS2,12.1

C10H11NO4S

isomer,ΔH relative to the lowest isomer listed (kcal/mol)
CS(=O)(=O)C/C=C/c1cccc([N+](=O)[O-])c1,0.0
CS(=O)(=O)C/C=C\c1cccc([N+](=O)[O-])c1,1.6

C5H11NS

isomer,ΔH relative to the lowest isomer listed (kcal/mol)
SC1CCNCC1,0.0
CS[C@@H]1CCNC1,7.9
CN1CC[C@@H](S)C1,8.6
CC(C)N[C@@H]1CS1,12.1
CS/C=C/N(C)C,21.8
NCCSC1CC1,23.2

C7H12O2

isomer,ΔH relative to the lowest isomer listed (kcal/mol)
CC(=O)[C@@H]1CCCOC1,0.0
C1CC[C@H]2OCO[C@H]2C1,2.5
C1C[C@@H]2COCO[C@@H]2C1,4.7
COC1(C=O)CCCC1,10.7
C1C[C@@H]2COC[C@@H]2CO1,10.9
CC[C@@H]1CO[C@H]1C(C)=O,18.4